**Calculated electron affinities of radicals (isolated molecules, 298.15 K, machine-learned potential, ±0.02 eV)**

| radical | anion | electron affinity (eV) |
| --- | --- | --- |
| [NH]N1CCC(Br)C1 | [NH-]N1CCC(Br)C1 | 0.476 |
| N#C[CH]OCC1CC1 | N#C[CH-]OCC1CC1 | 1.175 |
| CN(C)c1ccc([O])o1 | CN(C)c1ccc([O-])o1 | 1.316 |
| O=C1[CH]CC(S)CC1 | O=C1[CH-]CC(S)CC1 | 1.877 |
| CC(C)c1cc([NH])on1 | CC(C)c1cc([NH-])on1 | 2.047 |
| O=C1CCC([S])CC1 | O=C1CCC([S-])CC1 | 2.521 |